**Calculated bonds broken and formed (gas phase, 298.15 K, bond dissociation enthalpies in kcal/mol, ±0.5 kcal/mol)**

CP(C)CCCCCO + hydrogen bromide, Br -> CP(C)CCCBr + ethanol, CCO; broken C-C in CP(C)CCCCCO 89.1, Br-H in hydrogen bromide, Br 87.2; formed C-Br in CP(C)CCCBr 71.6, C-H in ethanol, CCO 101.9; ΔH 176.3 - 173.5 = 2.8 kcal/mol

CCC1COC(=O)C1 + hydrogen chloride, Cl -> chloroethane, CCCl + O=C1CCCO1; broken C-C in CCC1COC(=O)C1 87.8, Cl-H in hydrogen chloride, Cl 103.0; formed C-Cl in chloroethane, CCCl 84.7, C-H in O=C1CCCO1 98.7; ΔH 190.8 - 183.4 = 7.4 kcal/mol

NC[N+](=O)[O-] + ammonia, N -> NC(N)[N+](=O)[O-] + hydrogen, [H][H]; broken C-H in NC[N+](=O)[O-] 83.3, N-H in ammonia, N 107.2; formed C-N in NC(N)[N+](=O)[O-] 76.1, H-H in hydrogen, [H][H] 104.1; ΔH 190.5 - 180.2 = 10.3 kcal/mol

COCC(C)(C)C(C)=O + hydrogen sulfide, S -> COCS + CC(=O)C(C)C; broken C-C in COCC(C)(C)C(C)=O 75.0, S-H in hydrogen sulfide, S 90.9; formed C-S in COCS 72.4, C-H in CC(=O)C(C)C 87.9; ΔH 165.9 - 160.3 = 5.6 kcal/mol

OC1COC(C2CC2)C1 + water, O -> hydrogen peroxide, OO + C1COC(C2CC2)C1; broken O-C in OC1COC(C2CC2)C1 94.3, O-H in water, O 118.6; formed O-O in hydrogen peroxide, OO 50.1, C-H in C1COC(C2CC2)C1 97.9; ΔH 212.9 - 148.0 = 64.9 kcal/mol

NCCC(Cl)Cl + hydrogen, [H][H] -> methylamine, CN + CC(Cl)Cl; broken C-C in NCCC(Cl)Cl 84.3, H-H in hydrogen, [H][H] 104.1; formed C-H in methylamine, CN 92.7, C-H in CC(Cl)Cl 102.8; ΔH 188.4 - 195.5 = -7.1 kcal/mol

NCc1ccc(N)cn1 + hydrogen, [H][H] -> ammonia, N + 2-aminomethylpyridine, NCc1ccccn1; broken N-C in NCc1ccc(N)cn1 103.6, H-H in hydrogen, [H][H] 104.1; formed N-H in ammonia, N 107.2, C-H in 2-aminomethylpyridine, NCc1ccccn1 113.3; ΔH 207.7 - 220.5 = -12.8 kcal/mol

CC(=O)NCC(O)C#N + ammonia, N -> methylamine, CN + N#CC(O)CNC=O; broken C-C in CC(=O)NCC(O)C#N 92.3, N-H in ammonia, N 107.2; formed C-N in methylamine, CN 84.2, C-H in N#CC(O)CNC=O 97.2; ΔH 199.5 - 181.4 = 18.1 kcal/mol